Calculated proton affinities (gas phase, 298.15 K, from a machine-learned potential, ±0.5 kcal/mol)

**C=CCNC(=O)C(N)C(=O)O**

| ion formed | atom | proton affinity (kcal/mol) |
| --- | --- | --- |
| C=CCNC(=O)C([NH3+])C(=O)O | N | 217.1 |
| C=CCNC(=[OH+])C(N)C(=O)O | O | 215.1 |

**CC(=O)c1ccccc1C(C)=O**

| ion formed | atom | proton affinity (kcal/mol) |
| --- | --- | --- |
| CC(=O)c1ccccc1C(C)=[OH+] | O | 220.1 |

**C=CC([SiH3])OC=CBr**

| ion formed | atom | proton affinity (kcal/mol) |
| --- | --- | --- |
| C=CC([SiH3])[OH+]C=CBr | O | 189.7 |

**C=CC(OC(C)=N)C(C)=O**

| ion formed | atom | proton affinity (kcal/mol) |
| --- | --- | --- |
| C=CC(OC(C)=[NH2+])C(C)=O | N | 226.6 |
| C=CC([OH+]C(C)=N)C(C)=O | O | 193.2 |

**CC(=O)Nc1cc2ccccc2[nH]1**

| ion formed | atom | proton affinity (kcal/mol) |
| --- | --- | --- |
| CC(=[OH+])Nc1cc2ccccc2[nH]1 | O | 207.3 |

**N=C(CC(F)(F)F)C(F)(F)F**

| ion formed | atom | proton affinity (kcal/mol) |
| --- | --- | --- |
| [NH2+]=C(CC(F)(F)F)C(F)(F)F | N | 198.5 |

**CCCCC(C)CO**

| ion formed | atom | proton affinity (kcal/mol) |
| --- | --- | --- |
| CCCCC(C)C[OH2+] | O | 192.7 |

**C#Cc1cccnc1C#C**

| ion formed | atom | proton affinity (kcal/mol) |
| --- | --- | --- |
| C#Cc1ccc[nH+]c1C#C | N | 221.7 |

**C1CC2CCSC2CN1**

| ion formed | atom | proton affinity (kcal/mol) |
| --- | --- | --- |
| C1CC2CCSC2C[NH2+]1 | N | 230.0 |
| C1CC2CC[SH+]C2CN1 | S | 209.3 |

**N#CCCC(=O)ON=CB(O)O**

| ion formed | atom | proton affinity (kcal/mol) |
| --- | --- | --- |
| N#CCCC(=O)O[NH+]=CB(O)O | N | 207.4 |
| N#CCCC(=[OH+])ON=CB(O)O | O | 201.0 |
| [NH+]#CCCC(=O)ON=CB(O)O | N | 194.9 |
| N#CCCC(=O)[OH+]N=CB(O)O | O | 178.2 |

**NCCc1c[nH]cn1**

| ion formed | atom | proton affinity (kcal/mol) |
| --- | --- | --- |
| NCCc1c[nH]c[nH+]1 | N | 239.9 |
| [NH3+]CCc1c[nH]cn1 | N | 238.5 |